Distorted molecules: computed positions (Å), relaxed positions (Å), forces (eV/Å, ±0.009) and work on the way back, half of force times distance (eV); atoms in the order of the SMILES, hydrogens last

# N#CC[C@@H](F)C(F)F

Positions:
N1 2.779 -0.801 1.670
C2 1.999 -0.536 0.695
C3 0.980 0.033 -0.066
C4 -0.477 -0.033 0.417
F5 -0.445 0.882 1.438
C6 -1.562 0.228 -0.541
F7 -1.085 1.213 -1.323
F8 -1.563 -0.764 -1.303
H9 1.031 -0.732 -1.049
H10 1.217 0.985 -0.498
H11 -0.609 -1.175 1.027
H12 -2.544 0.507 -0.145

Relaxed positions:
N1 2.837 -0.820 1.488
C2 2.029 -0.473 0.741
C3 0.991 -0.054 -0.199
C4 -0.373 -0.022 0.466
F5 -0.409 0.988 1.400
C6 -1.479 0.246 -0.536
F7 -1.165 1.307 -1.313
F8 -1.597 -0.836 -1.344
H9 0.967 -0.750 -1.037
H10 1.225 0.937 -0.584
H11 -0.590 -0.963 0.972
H12 -2.435 0.440 -0.053

Forces:
N1 -5.227 1.488 -7.109
C2 6.365 -1.681 9.525
C3 -1.964 -2.816 -5.919
C4 2.313 -3.402 5.272
F5 -0.991 0.678 0.467
C6 1.140 2.978 1.398
F7 -0.302 2.091 -0.573
F8 -1.344 -4.885 -3.139
H9 -0.390 1.972 1.891
H10 0.153 0.569 0.158
H11 0.020 3.147 -2.092
H12 0.229 -0.139 0.119

Work:
N1 0.481
C2 0.262
C3 0.505
C4 0.231
F5 0.009
C6 0.078
F7 0.107
F8 0.263
H9 0.006
H10 -0.020
H11 0.391
H12 0.023

Sum of the work: 2.336 eV. Energy above the relaxed shape: 2.478 eV

# C#Cc1ncccc1CC#N

Positions:
C1 -0.497 -3.056 -0.616
C2 -0.722 -1.987 -0.226
C3 -0.694 -0.615 0.326
N4 -1.593 -0.344 1.280
C5 -1.645 0.914 1.745
C6 -0.800 1.939 1.261
C7 0.080 1.629 0.191
C8 0.125 0.368 -0.321
C9 1.171 0.018 -1.428
C10 2.346 -0.580 -0.895
N11 3.331 -1.019 -0.415
H12 -0.476 -4.114 -0.944
H13 -2.351 1.172 2.517
H14 -0.891 2.944 1.615
H15 0.671 2.397 -0.231
H16 1.307 0.870 -1.953
H17 0.568 -0.686 -2.086

Relaxed positions:
C1 -0.565 -3.074 -0.607
C2 -0.652 -1.950 -0.178
C3 -0.700 -0.597 0.298
N4 -1.565 -0.330 1.286
C5 -1.612 0.920 1.741
C6 -0.820 1.950 1.248
C7 0.067 1.665 0.221
C8 0.138 0.370 -0.275
C9 1.090 0.012 -1.389
C10 2.338 -0.565 -0.881
N11 3.325 -1.008 -0.473
H12 -0.498 -4.072 -0.962
H13 -2.319 1.104 2.538
H14 -0.902 2.946 1.656
H15 0.701 2.438 -0.194
H16 1.339 0.901 -1.968
H17 0.633 -0.713 -2.062

Forces:
C1 0.519 -6.711 -2.330
C2 -0.212 6.275 2.643
C3 -0.462 -0.584 -1.513
N4 0.230 0.320 0.112
C5 1.274 0.876 -0.689
C6 -0.229 -1.369 -0.893
C7 -1.275 0.642 1.417
C8 0.754 -1.548 0.531
C9 -4.338 -2.814 1.236
C10 3.135 -1.268 1.352
N11 -2.207 0.915 -1.098
H12 0.144 1.557 0.395
H13 -0.213 -0.359 0.111
H14 0.028 0.278 0.245
H15 0.601 0.677 -0.315
H16 0.992 2.617 -1.698
H17 1.259 0.494 0.494

Work:
C1 0.032
C2 0.172
C3 0.017
N4 0.006
C5 0.025
C6 0.001
C7 0.041
C8 0.016
C9 0.208
C10 -0.013
N11 0.043
H12 0.028
H13 0.010
H14 0.005
H15 0.017
H16 0.069
H17 0.040

Sum of the work: 0.718 eV. Energy above the relaxed shape: 0.727 eV